**Bond strengths of Cc1cccc(C(=O)OCC(C)C)c1, calculated (gas phase, 298.15 K, machine-learned potential, ±0.6 kcal/mol)**

bond	radicals formed	bond dissociation enthalpy (kcal/mol)
C-H	Cc1cc[c]c(C(=O)OCC(C)C)c1 + hydrogen atom ([H])	113.8
C-H	Cc1[c]c(C(=O)OCC(C)C)ccc1 + hydrogen atom ([H])	113.4
C-H	Cc1c[c]cc(C(=O)OCC(C)C)c1 + hydrogen atom ([H])	112.7
C-H	Cc1[c]ccc(C(=O)OCC(C)C)c1 + hydrogen atom ([H])	112.6
C-C	Cc1c[c]ccc1 + CC(C)CO[C]=O	107.4
C-C	methyl radical ([CH3]) + CC(C)COC(=O)c1c[c]ccc1	103.5
C-H	[CH2]C(C)COC(=O)c1cccc(C)c1 + hydrogen atom ([H])	101.9
C-O	Cc1cccc([C]=O)c1 + CC(C)C[O]	100.2
C-H	Cc1cccc(C(=O)O[CH]C(C)C)c1 + hydrogen atom ([H])	98.1
C-H	C[C](C)COC(=O)c1cccc(C)c1 + hydrogen atom ([H])	97.1
C-O	Cc1cccc(C([O])=O)c1 + [CH2]C(C)C	90.0
C-H	[CH2]c1cccc(C(=O)OCC(C)C)c1 + hydrogen atom ([H])	89.9
C-C	C[CH]COC(=O)c1cccc(C)c1 + methyl radical ([CH3])	89.3
C-C	[CH2]OC(=O)c1cccc(C)c1 + isopropyl radical (C[CH]C)	88.2